Acidities (calculated, gas phase, 298.15 K, from a machine-learned potential, ±1.9 kJ/mol):

**C#CCCS(=O)(=O)O**

ion formed: atom | deprotonation enthalpy (kJ/mol)
- C#CCCS(=O)(=O)[O-]: O | 1316
- [C-]#CCCS(=O)(=O)O: C | 1476
- C#CC[CH-]S(=O)(=O)O: C | 1509

**C=C(C)CS(=O)(=O)O**

- C=C(C)CS(=O)(=O)[O-]: O | 1327
- C=C(C)[CH-]S(=O)(=O)O: C | 1478

**CC(=O)OCS(=O)(=O)O**

- CC(=O)OCS(=O)(=O)[O-]: O | 1317
- CC(=O)O[CH-]S(=O)(=O)O: C | 1504

**CC(C)(C)CS(=O)(=O)O**

- CC(C)(C)CS(=O)(=O)[O-]: O | 1327
- CC(C)(C)[CH-]S(=O)(=O)O: C | 1519

**CC(C)CS(=O)(=O)O**

- CC(C)CS(=O)(=O)[O-]: O | 1329
- CC(C)[CH-]S(=O)(=O)O: C | 1523

**CCCS(=O)(=O)O**

- CCCS(=O)(=O)[O-]: O | 1332
- CC[CH-]S(=O)(=O)O: C | 1526